# Bonds broken and formed, computed (gas phase, 298.15 K, bond dissociation enthalpies in kcal/mol, from a machine-learned potential, ±0.5 kcal/mol)

Cc1ccc(C(=O)O)o1 + hydrogen sulfide, S → O=C(O)c1ccc(S)o1 + methane, C; broken C-C in Cc1ccc(C(=O)O)o1 113.7, S-H in hydrogen sulfide, S 90.9; formed C-S in O=C(O)c1ccc(S)o1 94.4, C-H in methane, C 104.7; ΔH 204.6 - 199.1 = 5.5 kcal/mol

Cc1ccc(CO)o1 + water, O → OCO + 2-methylfuran, Cc1ccco1; broken C-C in Cc1ccc(CO)o1 107.8, O-H in water, O 118.6; formed C-O in OCO 98.7, C-H in 2-methylfuran, Cc1ccco1 119.7; ΔH 226.4 - 218.4 = 8.0 kcal/mol

Cc1ccc(F)o1 + hydrogen, [H][H] → hydrogen fluoride, F + 2-methylfuran, Cc1ccco1; broken F-C in Cc1ccc(F)o1 130.5, H-H in hydrogen, [H][H] 104.1; formed F-H in hydrogen fluoride, F 136.3, C-H in 2-methylfuran, Cc1ccco1 119.7; ΔH 234.6 - 256.0 = -21.4 kcal/mol